Conformers (computed, gas phase, atoms numbered as in the SMILES, hydrogens last, machine-learned potential, ±0.004 eV)

CO[C@H]1N[C@@H](NC(C)=O)C[C@]1(O)OC:

conformer	shape	energy above the lowest (eV)
1	C1-O2-C3-N4 78°; N4-C5-N6-C7 -56°; C5-N6-C7-C8 167°; C10-C11-O12-H27 145°; C10-C11-O13-C14 61°; hydrogen bond O12-H···O2 1.94 Å	0.000
2	C1-O2-C3-N4 72°; N4-C5-N6-C7 -58°; C5-N6-C7-C8 174°; C10-C11-O12-H27 134°; C10-C11-O13-C14 174°; hydrogen bond O12-H···O2 1.86 Å	0.033
3	C1-O2-C3-N4 157°; N4-C5-N6-C7 -153°; C5-N6-C7-C8 -179°; C10-C11-O12-H27 145°; C10-C11-O13-C14 62°; hydrogen bond O12-H···O2 2.05 Å	0.120
4	C1-O2-C3-N4 150°; N4-C5-N6-C7 -90°; C5-N6-C7-C8 -10°; C10-C11-O12-H27 139°; C10-C11-O13-C14 62°; hydrogen bond N6-H···O12 2.26 Å; hydrogen bond O12-H···O2 1.95 Å	0.203
5	C1-O2-C3-N4 78°; N4-C5-N6-C7 -174°; C5-N6-C7-C8 171°; C10-C11-O12-H27 160°; C10-C11-O13-C14 66°; hydrogen bond O12-H···O2 2.12 Å	0.284

CO[C@H]1N[C@@H](NC(C)=O)C[C@@]1(O)OC:

conformer	shape	energy above the lowest (eV)
1	C1-O2-C3-N4 157°; N4-C5-N6-C7 -112°; C5-N6-C7-C8 172°; C10-C11-O12-H27 -171°; C10-C11-O13-C14 -59°	0.000
2	C1-O2-C3-N4 157°; N4-C5-N6-C7 -159°; C5-N6-C7-C8 -174°; C10-C11-O12-H27 -174°; C10-C11-O13-C14 -60°; hydrogen bond N6-H···O2 2.21 Å	0.001
3	C1-O2-C3-N4 70°; N4-C5-N6-C7 -168°; C5-N6-C7-C8 179°; C10-C11-O12-H27 41°; C10-C11-O13-C14 -62°	0.070
4	C1-O2-C3-N4 158°; N4-C5-N6-C7 -165°; C5-N6-C7-C8 -176°; C10-C11-O12-H27 61°; C10-C11-O13-C14 177°	0.126
5	C1-O2-C3-N4 175°; N4-C5-N6-C7 -170°; C5-N6-C7-C8 -179°; C10-C11-O12-H27 179°; C10-C11-O13-C14 -57°	0.144

CO[C@H]1N[C@@H](NC(C)=O)CCS1:

conformer	shape	energy above the lowest (eV)
1	C1-O2-C3-N4 167°; N4-C5-N6-C7 -154°; C5-N6-C7-C8 180°; O2 on C3 axial; N6 on C5 axial; hydrogen bond N6-H···O2 2.08 Å	0.000
2	C1-O2-C3-N4 167°; N4-C5-N6-C7 -153°; C5-N6-C7-C8 177°; O2 on C3 axial; N6 on C5 axial; hydrogen bond N6-H···O2 2.07 Å	0.000
3	C1-O2-C3-N4 168°; N4-C5-N6-C7 -154°; C5-N6-C7-C8 177°; O2 on C3 axial; N6 on C5 axial; hydrogen bond N6-H···O2 2.12 Å	0.095
4	C1-O2-C3-N4 75°; N4-C5-N6-C7 -162°; C5-N6-C7-C8 173°; O2 on C3 equatorial; N6 on C5 equatorial	0.150
5	C1-O2-C3-N4 167°; N4-C5-N6-C7 -161°; C5-N6-C7-C8 170°; O2 on C3 equatorial; N6 on C5 equatorial	0.171

CO[C@H]1N[C@H](S(=O)(=O)c2cccc3ncccc23)[C@H](N)C[C@H]1C:

conformer	shape	energy above the lowest (eV)
1	C1-O2-C3-N4 64°; N4-C5-S6-O7 176°; C5-S6-C9-C10 92°; C5-C19-N20-H37 -175°; O2 on C3 axial; S6 on C5 equatorial; N20 on C19 axial; C23 on C22 equatorial	0.000
2	C1-O2-C3-N4 67°; N4-C5-S6-O7 -53°; C5-S6-C9-C10 -107°; C5-C19-N20-H37 -42°; O2 on C3 axial; S6 on C5 equatorial; N20 on C19 axial; C23 on C22 equatorial	0.044
3	C1-O2-C3-N4 64°; N4-C5-S6-O7 165°; C5-S6-C9-C10 -102°; C5-C19-N20-H37 80°; O2 on C3 axial; S6 on C5 equatorial; N20 on C19 axial; C23 on C22 equatorial	0.097
4	C1-O2-C3-N4 64°; N4-C5-S6-O7 175°; C5-S6-C9-C10 89°; C5-C19-N20-H37 -174°; O2 on C3 axial; S6 on C5 equatorial; N20 on C19 axial; C23 on C22 equatorial	0.109
5	C1-O2-C3-N4 62°; N4-C5-S6-O7 -70°; C5-S6-C9-C10 -83°; C5-C19-N20-H37 60°; O2 on C3 axial; S6 on C5 equatorial; N20 on C19 axial; C23 on C22 equatorial; hydrogen bond N20-H···O7 2.26 Å	0.195

CO[C@H]1N[C@H](S(=O)(=O)c2cccc3ncccc23)[C@@H](N)C[C@@H]1C:

conformer	shape	energy above the lowest (eV)
1	C1-O2-C3-N4 -69°; N4-C5-S6-O7 172°; C5-S6-C9-C10 -104°; C5-C19-N20-H37 46°; O2 on C3 equatorial; S6 on C5 axial; N20 on C19 axial; C23 on C22 equatorial	0.000
2	C1-O2-C3-N4 74°; N4-C5-S6-O7 -82°; C5-S6-C9-C10 107°; C5-C19-N20-H37 50°; O2 on C3 equatorial; S6 on C5 axial; N20 on C19 axial; C23 on C22 equatorial	0.004
3	C1-O2-C3-N4 163°; N4-C5-S6-O7 -59°; C5-S6-C9-C10 -107°; C5-C19-N20-H37 177°; O2 on C3 axial; S6 on C5 equatorial; N20 on C19 equatorial; C23 on C22 axial; hydrogen bond N20-H···O8 2.22 Å	0.014
4	C1-O2-C3-N4 159°; N4-C5-S6-O7 -63°; C5-S6-C9-C10 -106°; C5-C19-N20-H37 -56°; O2 on C3 axial; S6 on C5 equatorial; N20 on C19 equatorial; C23 on C22 axial	0.017
5	C1-O2-C3-N4 159°; N4-C5-S6-O7 154°; C5-S6-C9-C10 -103°; C5-C19-N20-H37 57°; O2 on C3 axial; S6 on C5 equatorial; N20 on C19 equatorial; C23 on C22 axial	0.035

CO[C@H]1N[C@@H](S(=O)(=O)c2cccc3ncccc23)[C@H](N)C[C@H]1C:

conformer	shape	energy above the lowest (eV)
1	C1-O2-C3-N4 69°; N4-C5-S6-O7 -47°; C5-S6-C9-C10 97°; C5-C19-N20-H37 -73°; O2 on C3 equatorial; S6 on C5 equatorial; N20 on C19 equatorial; C23 on C22 axial; hydrogen bond N20-H···O8 2.20 Å	0.000
2	C1-O2-C3-N4 70°; N4-C5-S6-O7 -65°; C5-S6-C9-C10 -95°; C5-C19-N20-H37 63°; O2 on C3 equatorial; S6 on C5 equatorial; N20 on C19 equatorial; C23 on C22 axial; hydrogen bond N20-H···O8 2.11 Å	0.046
3	C1-O2-C3-N4 97°; N4-C5-S6-O7 -178°; C5-S6-C9-C10 -107°; C5-C19-N20-H37 -79°; hydrogen bond N20-H···O7 2.15 Å	0.111
4	C1-O2-C3-N4 61°; N4-C5-S6-O7 -43°; C5-S6-C9-C10 -116°; C5-C19-N20-H37 -158°	0.121
5	C1-O2-C3-N4 59°; N4-C5-S6-O7 -50°; C5-S6-C9-C10 -115°; C5-C19-N20-H37 -159°	0.126